Relaxed molecules, computed positions (Å). Atoms in the order of the SMILES, hydrogens last

atom x y z
C1 0.370 3.165 -3.216
C2 0.384 2.429 -1.906
C3 1.097 1.239 -1.768
C4 1.100 0.540 -0.567
C5 0.389 1.024 0.529
C6 0.377 0.262 1.837
O7 0.525 1.124 2.961
C8 -0.960 -0.389 2.032
C9 -1.345 -1.619 1.677
C10 -0.463 -2.594 1.025
O11 0.662 -2.451 0.644
O12 -1.154 -3.794 0.894
C13 -0.509 -4.845 0.302
F14 -0.161 -4.577 -0.946
F15 0.569 -5.212 0.975
F16 -1.362 -5.855 0.292
C17 -0.321 2.216 0.403
C18 -0.320 2.908 -0.802
H19 -0.027 4.172 -3.097
H20 -0.249 2.644 -3.947
H21 1.373 3.241 -3.632
H22 1.660 0.855 -2.609
H23 1.652 -0.386 -0.477
H24 1.165 -0.491 1.818
H25 1.324 1.639 2.829
H26 -1.689 0.256 2.509
H27 -2.353 -1.952 1.871
H28 -0.861 2.609 1.254
H29 -0.871 3.837 -0.886

Bonds of each atom but hydrogen, with their lengths:
C1: C2 1.503, H19 1.089, H20 1.090, H21 1.089
C2: C1 1.503, C3 1.394, C18 1.394
C3: C2 1.394, C4 1.390, H22 1.082
C4: C3 1.390, C5 1.393, H23 1.082
C5: C4 1.393, C6 1.514, C17 1.393
C6: C5 1.514, O7 1.424, C8 1.500, H24 1.090
O7: C6 1.424, H25 0.960
C8: C6 1.500, C9 1.337, H26 1.084
C9: C8 1.337, C10 1.468, H27 1.079
C10: C9 1.468, O11 1.196, O12 1.391
O11: C10 1.196
O12: C10 1.391, C13 1.368
C13: O12 1.368, F14 1.323, F15 1.323, F16 1.322
F14: C13 1.323
F15: C13 1.323
F16: C13 1.322
C17: C5 1.393, C18 1.390, H28 1.082
C18: C2 1.394, C17 1.390, H29 1.083

Double bonds: C8=C9, C10=O11
Aromatic bonds: C2:C3, C2:C18, C3:C4, C4:C5, C5:C17, C17:C18

SMILES: Cc1ccc([C@@H](O)/C=C\C(=O)OC(F)(F)F)cc1


atom x y z
Cl1 5.191 1.897 0.229
C2 3.508 1.494 0.180
C3 2.726 1.952 -0.871
C4 1.374 1.624 -0.898
C5 0.799 0.848 0.104
C6 -0.655 0.472 0.054
C7 -1.404 0.614 1.371
C8 -2.310 -0.366 1.550
C9 -2.229 -1.277 0.421
C10 -3.046 -2.007 -0.368
C11 -2.352 -2.228 -1.643
C12 -1.152 -1.606 -1.641
C13 -0.928 -1.021 -0.284
C14 1.610 0.404 1.150
C15 2.960 0.721 1.196
H16 3.169 2.554 -1.650
H17 0.759 1.980 -1.715
H18 -1.154 1.092 -0.695
H19 -1.239 1.448 2.039
H20 -3.016 -0.428 2.363
H21 -4.062 -2.305 -0.159
H22 -2.759 -2.801 -2.463
H23 -0.414 -1.644 -2.429
H24 -0.138 -1.601 0.212
H25 1.176 -0.195 1.941
H26 3.586 0.379 2.007

Bonds of each atom but hydrogen, with their lengths:
Cl1: C2 1.731
C2: Cl1 1.731, C3 1.388, C15 1.389
C3: C2 1.388, C4 1.391, H16 1.080
C4: C3 1.391, C5 1.392, H17 1.083
C5: C4 1.392, C6 1.503, C14 1.396
C6: C5 1.503, C7 1.522, C13 1.555, H18 1.093
C7: C6 1.522, C8 1.347, H19 1.081
C8: C7 1.347, C9 1.453, H20 1.079
C9: C8 1.453, C10 1.350, C13 1.502
C10: C9 1.350, C11 1.468, H21 1.079
C11: C10 1.468, C12 1.352, H22 1.080
C12: C11 1.352, C13 1.495, H23 1.080
C13: C6 1.555, C9 1.502, C12 1.495, H24 1.098
C14: C5 1.396, C15 1.387, H25 1.083
C15: C2 1.389, C14 1.387, H26 1.080

Double bonds: C7=C8, C9=C10, C11=C12
Aromatic bonds: C2:C3, C2:C15, C3:C4, C4:C5, C5:C14, C14:C15

SMILES: Clc1ccc([C@@H]2C=CC3=CC=C[C@H]32)cc1


atom x y z
C1 0.287 2.428 0.592
C2 -0.751 1.990 -0.431
C3 -1.206 0.559 -0.240
C4 -2.276 0.135 -1.221
O5 -0.026 -0.266 -0.441
C6 -0.021 -1.452 0.168
O7 -0.918 -1.897 0.835
C8 1.281 -2.181 -0.083
C9 2.330 -1.827 0.942
F10 1.939 -2.124 2.182
F11 3.459 -2.505 0.704
F12 2.636 -0.526 0.922
H13 1.178 1.807 0.530
H14 0.583 3.462 0.427
H15 -0.108 2.348 1.605
H16 -0.358 2.096 -1.443
H17 -1.637 2.625 -0.365
H18 -1.542 0.395 0.783
H19 -1.918 0.258 -2.243
H20 -2.557 -0.903 -1.061
H21 -3.162 0.754 -1.089
H22 1.681 -1.926 -1.060
H23 1.103 -3.250 -0.013

Bonds of each atom but hydrogen, with their lengths:
C1: C2 1.522, H13 1.088, H14 1.088, H15 1.090
C2: C1 1.522, C3 1.514, H16 1.091, H17 1.092
C3: C2 1.514, C4 1.512, O5 1.454, H18 1.089
C4: C3 1.512, H19 1.090, H20 1.087, H21 1.089
O5: C3 1.454, C6 1.333
C6: O5 1.333, O7 1.203, C8 1.513
O7: C6 1.203
C8: C6 1.513, C9 1.509, H22 1.086, H23 1.086
C9: C8 1.509, F10 1.334, F11 1.338, F12 1.337
F10: C9 1.334
F11: C9 1.338
F12: C9 1.337

Double bond: C6=O7

SMILES: CC[C@@H](C)OC(=O)CC(F)(F)F


atom x y z
C1 -3.389 0.059 2.215
C2 -2.861 0.605 1.108
C3 -3.632 1.588 0.279
C4 -1.513 0.236 0.694
C5 -0.891 0.715 -0.399
C6 0.455 0.372 -0.859
C7 0.917 0.934 -2.047
C8 2.189 0.629 -2.525
C9 3.013 -0.233 -1.827
C10 2.558 -0.801 -0.632
O11 3.437 -1.634 -0.011
C12 3.016 -2.220 1.204
C13 1.293 -0.503 -0.148
H14 -2.828 -0.652 2.807
H15 -4.387 0.309 2.545
H16 -4.616 1.760 0.708
H17 -3.110 2.544 0.220
H18 -3.760 1.223 -0.740
H19 -1.009 -0.480 1.332
H20 -1.417 1.427 -1.024
H21 0.277 1.610 -2.598
H22 2.538 1.071 -3.447
H23 4.005 -0.481 -2.177
H24 2.805 -1.459 1.957
H25 3.839 -2.841 1.538
H26 2.129 -2.839 1.057
H27 0.946 -0.939 0.774

Bonds of each atom but hydrogen, with their lengths:
C1: C2 1.343, H14 1.082, H15 1.080
C2: C1 1.343, C3 1.499, C4 1.458
C3: C2 1.499, H16 1.087, H17 1.091, H18 1.090
C4: C2 1.458, C5 1.346, H19 1.083
C5: C4 1.346, C6 1.463, H20 1.084
C6: C5 1.463, C7 1.393, C13 1.405
C7: C6 1.393, C8 1.393, H21 1.082
C8: C7 1.393, C9 1.382, H22 1.080
C9: C8 1.382, C10 1.399, H23 1.081
C10: C9 1.399, O11 1.361, C13 1.387
O11: C10 1.361, C12 1.413
C12: O11 1.413, H24 1.091, H25 1.084, H26 1.092
C13: C6 1.405, C10 1.387, H27 1.077

Double bonds: C1=C2, C4=C5
Aromatic bonds: C6:C7, C6:C13, C7:C8, C8:C9, C9:C10, C10:C13

SMILES: C=C(C)/C=C/c1cccc(OC)c1